**Isomers of C6H15NO2SSi (computed, gas phase, 298.15 K, from a machine-learned potential, ±0.9 kJ/mol)**

| isomer | ΔH relative to the lowest isomer listed (kJ/mol) |
| --- | --- |
| C[S@](=O)/C(C[Si](C)(C)C)=N/O | 0.0 |
| C[S@](=O)/C(C[Si](C)(C)C)=N\O | 3.8 |